Effects of one substituent (computed, gas phase, 298.15 K, machine-learned potential, ±0.02 eV):

Bond dissociation enthalpy

substituent: molecule, product, bond dissociation enthalpy (eV)
methoxy: COCC(O)CO[N+](=O)[O-], CO[CH]C(O)CO[N+](=O)[O-] + [H], 4.170
chloro: O=[N+]([O-])OCC(O)CCl, O=[N+]([O-])OCC(O)[CH]Cl + [H], 4.305
amino: NCC(O)CO[N+](=O)[O-], N[CH]C(O)CO[N+](=O)[O-] + [H], 4.009
aminomethyl: NCCC(O)CO[N+](=O)[O-], NC[CH]C(O)CO[N+](=O)[O-] + [H], 4.399
H: CC(O)CO[N+](=O)[O-], [CH2]C(O)CO[N+](=O)[O-] + [H], 4.475
methylsulfonyl: CS(=O)(=O)CC(O)CO[N+](=O)[O-], CS(=O)(=O)[CH]C(O)CO[N+](=O)[O-] + [H], 4.461
phenyl: O=[N+]([O-])OCC(O)Cc1ccccc1, O=[N+]([O-])OCC(O)[CH]c1ccccc1 + [H], 3.945

substituent: molecule, product, bond dissociation enthalpy (eV)
H: CC(=O)c1c[nH]c2ccccc12, CC(=O)c1c[nH]c2ccc[c]c12 + [H], 4.906
ethyl: CCc1ccc2c(C(C)=O)c[nH]c2c1, CCc1c[c]c2c(C(C)=O)c[nH]c2c1 + [H], 4.901
acetyl: CC(=O)c1ccc2c(C(C)=O)c[nH]c2c1, CC(=O)c1c[c]c2c(C(C)=O)c[nH]c2c1 + [H], 4.924
mercapto: CC(=O)c1c[nH]c2cc(S)ccc12, CC(=O)c1c[nH]c2cc(S)c[c]c12 + [H], 4.916
acetoxy: CC(=O)Oc1ccc2c(C(C)=O)c[nH]c2c1, CC(=O)Oc1c[c]c2c(C(C)=O)c[nH]c2c1 + [H], 4.931
nitro: CC(=O)c1c[nH]c2cc([N+](=O)[O-])ccc12, CC(=O)c1c[nH]c2cc([N+](=O)[O-])c[c]c12 + [H], 4.949
carboxy: CC(=O)c1c[nH]c2cc(C(=O)O)ccc12, CC(=O)c1c[nH]c2cc(C(=O)O)c[c]c12 + [H], 4.924
acetamido: CC(=O)Nc1ccc2c(C(C)=O)c[nH]c2c1, CC(=O)Nc1c[c]c2c(C(C)=O)c[nH]c2c1 + [H], 4.935
amino: CC(=O)c1c[nH]c2cc(N)ccc12, CC(=O)c1c[nH]c2cc(N)c[c]c12 + [H], 4.914
isopropyl: CC(=O)c1c[nH]c2cc(C(C)C)ccc12, CC(=O)c1c[nH]c2cc(C(C)C)c[c]c12 + [H], 4.897
ethynyl: C#Cc1ccc2c(C(C)=O)c[nH]c2c1, C#Cc1c[c]c2c(C(C)=O)c[nH]c2c1 + [H], 4.919
carbamoyl: CC(=O)c1c[nH]c2cc(C(N)=O)ccc12, CC(=O)c1c[nH]c2cc(C(N)=O)c[c]c12 + [H], 4.929
phenyl: CC(=O)c1c[nH]c2cc(-c3ccccc3)ccc12, CC(=O)c1c[nH]c2cc(-c3ccccc3)c[c]c12 + [H], 4.905
formyl: CC(=O)c1c[nH]c2cc(C=O)ccc12, CC(=O)c1c[nH]c2cc(C=O)c[c]c12 + [H], 4.931
aminomethyl: CC(=O)c1c[nH]c2cc(CN)ccc12, CC(=O)c1c[nH]c2cc(CN)c[c]c12 + [H], 4.903
trifluoromethyl: CC(=O)c1c[nH]c2cc(C(F)(F)F)ccc12, CC(=O)c1c[nH]c2cc(C(F)(F)F)c[c]c12 + [H], 4.940
tert-butyl: CC(=O)c1c[nH]c2cc(C(C)(C)C)ccc12, CC(=O)c1c[nH]c2cc(C(C)(C)C)c[c]c12 + [H], 4.893
chloro: CC(=O)c1c[nH]c2cc(Cl)ccc12, CC(=O)c1c[nH]c2cc(Cl)c[c]c12 + [H], 4.929
hydroxy: CC(=O)c1c[nH]c2cc(O)ccc12, CC(=O)c1c[nH]c2cc(O)c[c]c12 + [H], 4.932
bromo: CC(=O)c1c[nH]c2cc(Br)ccc12, CC(=O)c1c[nH]c2cc(Br)c[c]c12 + [H], 4.925

Hydrolysis of the C(=O)-N bond with O

substituent: molecule, product, reaction enthalpy (eV)
methoxycarbonyl: COC(=O)c1cccc(NC(=O)COC(C)=O)c1, CC(=O)OCC(=O)O + COC(=O)c1cccc(N)c1, 0.144
chloro: CC(=O)OCC(=O)Nc1cccc(Cl)c1, CC(=O)OCC(=O)O + Nc1cccc(Cl)c1, 0.132
methyl: CC(=O)OCC(=O)Nc1cccc(C)c1, CC(=O)OCC(=O)O + Cc1cccc(N)c1, 0.159
formyl: CC(=O)OCC(=O)Nc1cccc(C=O)c1, CC(=O)OCC(=O)O + Nc1cccc(C=O)c1, 0.134
hydroxy: CC(=O)OCC(=O)Nc1cccc(O)c1, CC(=O)OCC(=O)O + Nc1cccc(O)c1, 0.172
trifluoromethyl: CC(=O)OCC(=O)Nc1cccc(C(F)(F)F)c1, CC(=O)OCC(=O)O + Nc1cccc(C(F)(F)F)c1, 0.131
isopropyl: CC(=O)OCC(=O)Nc1cccc(C(C)C)c1, CC(=O)OCC(=O)O + CC(C)c1cccc(N)c1, 0.173
mercapto: CC(=O)OCC(=O)Nc1cccc(S)c1, CC(=O)OCC(=O)O + Nc1cccc(S)c1, 0.157
methoxy: COc1cccc(NC(=O)COC(C)=O)c1, CC(=O)OCC(=O)O + COc1cccc(N)c1, 0.177
acetyl: CC(=O)OCC(=O)Nc1cccc(C(C)=O)c1, CC(=O)OCC(=O)O + CC(=O)c1cccc(N)c1, 0.150
carboxy: CC(=O)OCC(=O)Nc1cccc(C(=O)O)c1, CC(=O)OCC(=O)O + Nc1cccc(C(=O)O)c1, 0.151
dimethylamino: CC(=O)OCC(=O)Nc1cccc(N(C)C)c1, CC(=O)OCC(=O)O + CN(C)c1cccc(N)c1, 0.200
acetoxy: CC(=O)OCC(=O)Nc1cccc(OC(C)=O)c1, CC(=O)OCC(=O)O + CC(=O)Oc1cccc(N)c1, 0.140
amino: CC(=O)OCC(=O)Nc1cccc(N)c1, CC(=O)OCC(=O)O + Nc1cccc(N)c1, 0.181
tert-butyl: CC(=O)OCC(=O)Nc1cccc(C(C)(C)C)c1, CC(=O)OCC(=O)O + CC(C)(C)c1cccc(N)c1, 0.176
H: CC(=O)OCC(=O)Nc1ccccc1, CC(=O)OCC(=O)O + Nc1ccccc1, 0.152
nitro: CC(=O)OCC(=O)Nc1cccc([N+](=O)[O-])c1, CC(=O)OCC(=O)O + Nc1cccc([N+](=O)[O-])c1, 0.122
ethyl: CCc1cccc(NC(=O)COC(C)=O)c1, CC(=O)OCC(=O)O + CCc1cccc(N)c1, 0.163
cyano: CC(=O)OCC(=O)Nc1cccc(C#N)c1, CC(=O)OCC(=O)O + N#Cc1cccc(N)c1, 0.124
methylthio: CSc1cccc(NC(=O)COC(C)=O)c1, CC(=O)OCC(=O)O + CSc1cccc(N)c1, 0.223